Isomers (computed, gas phase, 298.15 K):

C8H10ClNO2S (±0.6 kcal/mol)

isomer	enthalpy above the lowest of these (kcal/mol)
O=S(=O)(CCl)NCc1ccccc1	1.9
CS(=O)(=O)c1cccc(NCCl)c1	0.0

C13H14O2 (±0.2 kcal/mol)

isomer	enthalpy above the lowest of these (kcal/mol)
C=CCc1cccc(/C=C\C(=O)OC)c1	5.0
C=CCc1cccc(/C=C/C(=O)OC)c1	0.0

C12H15NO2 (±0.2 kcal/mol)

isomer	enthalpy above the lowest of these (kcal/mol)
C=CO[C@H](/C=C/N)c1ccc(OC)cc1	0.2
C=CO[C@H](/C=C\N)c1ccc(OC)cc1	0.0

C8H14N2 (±0.2 kcal/mol)

isomer	enthalpy above the lowest of these (kcal/mol)
N#C[C@H]1CCC[C@@H](CN)C1	0.5
N#C[C@H]1CCC[C@H](CN)C1	0.0

C9H18ClN (±0.5 kcal/mol)

isomer	enthalpy above the lowest of these (kcal/mol)
CC(C)(C)C1CCN(Cl)CC1	18.7
CCN(C)[C@H]1CCC[C@@H](Cl)C1	3.6
CC(C)(C)C[C@H]1CNC[C@@H]1Cl	0.9
CC(C)(C)N1CCC(Cl)CC1	0.4
CC(C)(C)N1CCC[C@H](Cl)C1	0.0

C9H10N2O (±0.5 kcal/mol)

isomer	enthalpy above the lowest of these (kcal/mol)
NCC(=C=O)c1ccc(N)cc1	21.8
CCOc1ccc(N)cc1C#N	13.2
NC(=O)c1cccnc1C1CC1	10.5
C[C@](N)(O)c1ccc(C#N)cc1	1.7
Nc1cccc2cc(CO)[nH]c12	0.0

C15H23N3O3S (±0.3 kcal/mol)

isomer	enthalpy above the lowest of these (kcal/mol)
CS(=O)(=O)[C@]1(C(=O)N[C@H]2CC[C@H]3CCCC[C@H]3C2)N[C@H]1C#N	8.7
CS(=O)(=O)[C@]1(C(=O)N[C@@H]2CC[C@H]3CCCC[C@H]3C2)N[C@@H]1C#N	4.7
CS(=O)(=O)[C@]1(C(=O)N[C@@H]2CC[C@H]3CCCC[C@@H]3C2)N[C@H]1C#N	0.0
CS(=O)(=O)[C@]1(C(=O)N[C@H]2CC[C@@H]3CCCC[C@H]3C2)N[C@H]1C#N	0.0

C12H19NO2 (±0.2 kcal/mol)

isomer	enthalpy above the lowest of these (kcal/mol)
O=[N+]([O-])[C@]12CCC[C@@H]1CC[C@H]1CCC[C@H]12	3.7
O=[N+]([O-])[C@]12CCC[C@H]1CC[C@H]1CCC[C@@H]12	1.6
O=[N+]([O-])[C@]12CCC[C@H]1CC[C@@H]1CCC[C@@H]12	0.0
O=[N+]([O-])[C@]12CCC[C@H]1CC[C@@H]1CCC[C@H]12	0.0